Geometry and vibrations, computed (isolated molecules, Å, at the energy minimum):

**COC[C@@H]1C=CCC[C@@H]1N, C8H15NO**

25
COC[C@@H]1C=CCC[C@@H]1N
C -0.138 1.119 3.451
O -0.464 1.069 2.082
C -0.298 -0.230 1.558
C -0.702 -0.233 0.097
C -0.479 -1.605 -0.481
C -0.028 -1.821 -1.719
C 0.276 -0.713 -2.686
C -0.274 0.624 -2.199
C 0.037 0.841 -0.723
N 1.485 0.871 -0.531
H 0.903 0.826 3.620
H -0.785 0.457 4.034
H -0.280 2.143 3.783
H -0.915 -0.945 2.118
H 0.748 -0.547 1.666
H -1.772 0.003 0.060
H -0.688 -2.455 0.161
H 0.132 -2.839 -2.053
H -0.140 -0.959 -3.665
H 1.358 -0.643 -2.833
H -1.358 0.637 -2.333
H 0.147 1.441 -2.783
H -0.337 1.816 -0.417
H 1.873 -0.062 -0.605
H 1.699 1.205 0.399

Vibrational wavenumbers, cm⁻¹: 63, 97, 113, 161, 207, 230, 286, 315, 319, 349, 390, 438, 530, 577, 610, 688, 772, 790, 863, 896, 926, 953, 982, 995, 1007, 1032, 1058, 1100, 1127, 1137, 1165, 1174, 1188, 1205, 1230, 1249, 1265, 1275, 1302, 1341, 1362, 1378, 1382, 1418, 1431, 1440, 1481, 1483, 1495, 1500, 1511, 1528, 1658, 1697, 2970, 2994, 2998, 3016, 3022, 3038, 3049, 3067, 3087, 3101, 3136, 3140, 3165, 3491, 3581
Zero-point energy: 592.3 kJ/mol
Entropy at 298.15 K (vibrations below 60 cm^-1 counted as 60): 414.8 J/(mol K)
Rotational constants (GHz): 2.777, 0.816, 0.717

**COC[C@@H]1C=CCC[C@H]1N, C8H15NO**

25
COC[C@@H]1C=CCC[C@H]1N
C -1.171 -2.948 1.723
O -0.296 -1.901 1.375
C -1.008 -0.761 0.940
C -0.054 0.366 0.573
C -0.891 1.578 0.255
C -0.709 2.365 -0.807
C 0.412 2.167 -1.783
C 1.480 1.256 -1.199
C 0.872 0.002 -0.588
N 1.952 -0.857 -0.112
H -0.564 -3.789 2.044
H -1.834 -2.649 2.541
H -1.784 -3.250 0.869
H -1.684 -0.426 1.737
H -1.625 -1.018 0.068
H 0.574 0.571 1.447
H -1.708 1.795 0.935
H -1.385 3.195 -0.969
H 0.018 1.746 -2.713
H 0.841 3.135 -2.048
H 2.032 1.779 -0.415
H 2.203 0.971 -1.966
H 0.249 -0.481 -1.359
H 1.567 -1.673 0.346
H 2.513 -1.173 -0.892

Vibrational wavenumbers, cm⁻¹: 54, 92, 124, 158, 208, 237, 292, 314, 333, 349, 396, 424, 480, 548, 562, 694, 740, 836, 888, 908, 925, 961, 991, 996, 1013, 1055, 1078, 1107, 1117, 1131, 1171, 1182, 1192, 1222, 1231, 1254, 1270, 1289, 1299, 1330, 1347, 1375, 1403, 1420, 1426, 1442, 1481, 1484, 1496, 1500, 1511, 1525, 1656, 1705, 2922, 2966, 2996, 3002, 3019, 3025, 3034, 3053, 3067, 3083, 3140, 3140, 3168, 3502, 3593
Zero-point energy: 591.8 kJ/mol
Entropy at 298.15 K (vibrations below 60 cm^-1 counted as 60): 416.0 J/(mol K)
Rotational constants (GHz): 2.464, 0.846, 0.669

**COC[C@@H]1C=CCC[C@@H]1OC(C)=O, C10H16O3**

29
COC[C@@H]1C=CCC[C@@H]1OC(C)=O
C 2.813 1.089 -2.068
O 1.618 0.364 -1.905
C 0.587 1.176 -1.392
C -0.649 0.319 -1.190
C -1.801 1.159 -0.711
C -2.665 0.765 0.226
C -2.592 -0.575 0.896
C -1.684 -1.537 0.136
C -0.385 -0.861 -0.264
O 0.270 -0.336 0.915
C 1.015 -1.208 1.615
C 1.669 -0.527 2.782
O 1.131 -2.374 1.337
H 3.554 0.409 -2.477
H 2.675 1.928 -2.757
H 3.171 1.479 -1.110
H 0.360 1.989 -2.094
H 0.893 1.626 -0.441
H -0.898 -0.109 -2.168
H -1.916 2.138 -1.165
H -3.457 1.438 0.531
H -2.227 -0.444 1.918
H -3.593 -0.999 0.983
H -2.180 -1.864 -0.781
H -1.469 -2.425 0.728
H 0.296 -1.565 -0.734
H 2.302 -1.234 3.305
H 0.904 -0.142 3.454
H 2.256 0.319 2.431

Vibrational wavenumbers, cm⁻¹: 34, 44, 68, 78, 97, 105, 138, 181, 222, 229, 261, 313, 342, 361, 422, 437, 532, 580, 607, 618, 649, 689, 778, 822, 887, 906, 946, 963, 989, 996, 1003, 1032, 1041, 1068, 1071, 1103, 1123, 1133, 1176, 1188, 1198, 1218, 1233, 1256, 1270, 1287, 1307, 1344, 1370, 1381, 1388, 1402, 1417, 1425, 1437, 1480, 1480, 1481, 1488, 1495, 1500, 1510, 1527, 1704, 1795, 2979, 2994, 3011, 3029, 3032, 3045, 3048, 3064, 3073, 3111, 3123, 3137, 3141, 3146, 3170, 3179
Zero-point energy: 657.4 kJ/mol
Entropy at 298.15 K (vibrations below 60 cm^-1 counted as 60): 492.6 J/(mol K)
Rotational constants (GHz): 0.844, 0.743, 0.476

**COC[C@@H]1CCC=C[C@@H]1C(C)C, C11H20O**

32
COC[C@@H]1CCC=C[C@@H]1C(C)C
C 1.128 0.390 -3.543
O 0.162 -0.167 -2.686
C 0.464 0.101 -1.331
C -0.616 -0.518 -0.460
C -2.005 -0.014 -0.856
C -2.110 1.500 -0.715
C -1.496 1.974 0.567
C -0.735 1.202 1.347
C -0.387 -0.234 1.035
C 1.011 -0.626 1.554
C 1.093 -0.499 3.073
C 1.368 -2.057 1.164
H 1.159 1.480 -3.448
H 2.126 -0.005 -3.326
H 0.854 0.128 -4.561
H 1.447 -0.318 -1.089
H 0.523 1.184 -1.168
H -0.587 -1.597 -0.623
H -2.235 -0.318 -1.875
H -2.736 -0.487 -0.196
H -1.621 1.994 -1.561
H -3.157 1.809 -0.757
H -1.682 2.999 0.865
H -0.351 1.623 2.267
H -1.092 -0.875 1.583
H 1.749 0.054 1.115
H 0.328 -1.119 3.545
H 2.065 -0.839 3.430
H 0.956 0.523 3.420
H 0.619 -2.751 1.554
H 2.332 -2.337 1.588
H 1.425 -2.199 0.086

Vibrational wavenumbers, cm⁻¹: 55, 70, 101, 113, 130, 189, 215, 224, 248, 262, 282, 325, 334, 362, 420, 439, 447, 485, 570, 621, 666, 772, 818, 849, 897, 908, 932, 949, 975, 980, 997, 1005, 1023, 1038, 1074, 1106, 1122, 1154, 1159, 1169, 1186, 1196, 1202, 1226, 1238, 1261, 1275, 1294, 1319, 1340, 1357, 1363, 1374, 1378, 1399, 1407, 1422, 1435, 1440, 1480, 1483, 1493, 1498, 1499, 1502, 1510, 1515, 1523, 1536, 1694, 2965, 2985, 2992, 3016, 3018, 3024, 3028, 3033, 3034, 3042, 3057, 3064, 3097, 3103, 3108, 3121, 3124, 3136, 3151, 3180
Zero-point energy: 769.3 kJ/mol
Entropy at 298.15 K (vibrations below 60 cm^-1 counted as 60): 470.1 J/(mol K)
Rotational constants (GHz): 1.144, 0.711, 0.515